## Calculated deprotonation enthalpies of COc1nc(CSC2CCCCCCC2S)cs1 (gas phase, 298.15 K, ±3 kJ/mol)

ion formed: atom, deprotonation enthalpy (kJ/mol)
- COc1nc(CSC2CCCCCCC2[S-])cs1: S, 1437